Calculated electron affinities of radicals (gas phase, 298.15 K, from a machine-learned potential, ±0.5 kcal/mol):

{"radical": "CC(C)CC#CC[NH]", "anion": "CC(C)CC#CC[NH-]", "electron_affinity_kcal_per_mol": 22.2}
{"radical": "CCC#C[CH]C#N", "anion": "CCC#C[CH-]C#N", "electron_affinity_kcal_per_mol": 42.7}
{"radical": "CC(C)CC#CC[O]", "anion": "CC(C)CC#CC[O-]", "electron_affinity_kcal_per_mol": 47.5}
{"radical": "CC(C)CC#C[CH]S(C)(=O)=O", "anion": "CC(C)CC#C[CH-]S(C)(=O)=O", "electron_affinity_kcal_per_mol": 52.0}
{"radical": "[CH2]S(=O)(=O)CC#CCC(C)C", "anion": "[CH2-]S(=O)(=O)CC#CCC(C)C", "electron_affinity_kcal_per_mol": 55.7}